Calculated enthalpies of isomers (isolated molecules, 298.15 K, ±0.013 eV)

C11H20N6O

isomer,relative enthalpy (eV)
N#CN1CC[C@@](N)(NC(=O)N[C@H]2CCCNC2)C1,0.044
N#CN1CC[C@@](N)(NC(=O)N[C@@H]2CCCNC2)C1,0.000

C17H14N2

isomer,relative enthalpy (eV)
C=Cc1c[nH]c(/N=C\c2cccc3ccccc23)c1,0.164
C=Cc1c[nH]c(/N=C/c2cccc3ccccc23)c1,0.000

C11H17BN6O4

isomer,relative enthalpy (eV)
CC(C)[C@@]1(C(=O)n2ncnn2)C[C@@H](O)N[C@H](C#N)[C@H]1B(O)O,0.353
CC(C)[C@@]1(C(=O)n2ncnn2)C[C@@H](O)N[C@@H](C#N)[C@H]1B(O)O,0.122
CC(C)[C@@]1(C(=O)n2ncnn2)C[C@H](O)N[C@@H](C#N)[C@@H]1B(O)O,0.024
CC(C)[C@@]1(C(=O)n2ncnn2)C[C@H](O)N[C@@H](C#N)[C@H]1B(O)O,0.000